# Reaction enthalpies from bond strengths, computed (gas phase, 298.15 K, bond dissociation enthalpies in kcal/mol, from a machine-learned potential, ±0.6 kcal/mol)

CC(=O)CC=NOC(=O)Cc1cccs1 + chlorine (ClCl) -> CC(=O)CC=NOC(=O)CCl + 2-chlorothiophene (Clc1cccs1)
Broken: C-C in CC(=O)CC=NOC(=O)Cc1cccs1 103.5, Cl-Cl in chlorine (ClCl) 57.8
Formed: C-Cl in CC(=O)CC=NOC(=O)CCl 76.9, C-Cl in 2-chlorothiophene (Clc1cccs1) 97.8
ΔH = 161.3 - 174.7 = -13.4 kcal/mol